Reaction enthalpies from bond strengths (computed, isolated molecules, 298.15 K, bond dissociation enthalpies in kJ/mol, ±2 kJ/mol)

CN(C=O)Cc1ccc(N)cc1 + hydrogen fluoride (F) -> CN(C=O)Cc1ccc(F)cc1 + ammonia (N)
Broken: C-N in CN(C=O)Cc1ccc(N)cc1 436, F-H in hydrogen fluoride (F) 570
Formed: C-F in CN(C=O)Cc1ccc(F)cc1 530, N-H in ammonia (N) 449
ΔH = 1006 - 979 = 27 kJ/mol

CN(C=O)Cc1ccc([N+](=O)[O-])cc1 + hydrogen fluoride (F) -> O=[N+]([O-])c1ccc(CF)cc1 + CNC=O
Broken: C-N in CN(C=O)Cc1ccc([N+](=O)[O-])cc1 338, F-H in hydrogen fluoride (F) 570
Formed: C-F in O=[N+]([O-])c1ccc(CF)cc1 410, N-H in CNC=O 454
ΔH = 908 - 864 = 44 kJ/mol

CN(C=O)Cc1ccncc1 + ammonia (N) -> Nc1ccncc1 + N,N-dimethylformamide (CN(C)C=O)
Broken: C-C in CN(C=O)Cc1ccncc1 400, N-H in ammonia (N) 449
Formed: C-N in Nc1ccncc1 443, C-H in N,N-dimethylformamide (CN(C)C=O) 391
ΔH = 849 - 834 = 15 kJ/mol

COCN(C)C=O + chloromethane (CCl) -> N,N-dimethylformamide (CN(C)C=O) + COCCl
Broken: N-C in COCN(C)C=O 393, C-Cl in chloromethane (CCl) 350
Formed: N-C in N,N-dimethylformamide (CN(C)C=O) 387, C-Cl in COCCl 349
ΔH = 743 - 736 = 7 kJ/mol